Calculated enthalpies of isomers (gas phase, 298.15 K)

**C14H25N3OS (±3 kJ/mol)**

| isomer | enthalpy above the lowest of these (kJ/mol) |
| --- | --- |
| O=C(N[C@@H]1C[C@H]2CCC[C@@H]2CCN1)[C@@H]1CCSCN1 | 0.0 |
| O=C(N[C@@H]1CCCCCN1)[C@@H]1CCCS[C@@H]2CN[C@@H]21 | 93.5 |
| C1CC[C@@H]2OC[C@@H](C[C@]34CSCN[C@H]3NCN4)[C@@H]2C1 | 101.3 |
| O=C(NNC1CCCC1)[C@@H]1CCCC[C@@H]2NSC[C@H]21 | 109.2 |

**C5H7N3 (±0.8 kJ/mol)**

| isomer | enthalpy above the lowest of these (kJ/mol) |
| --- | --- |
| N#CC/N=C/C=C\N | 0.0 |
| N#CC/N=C/C=C/N | 18.0 |
| N#CC/N=C\C=C\N | 24.1 |
| N#CC/N=C\C=C/N | 33.3 |

**C4H10BNO4 (±0.8 kJ/mol)**

| isomer | enthalpy above the lowest of these (kJ/mol) |
| --- | --- |
| COCC/C(=N\O)B(O)O | 0.0 |
| COCC/C(=N/O)B(O)O | 4.0 |

**C11H17FN4O2 (±1.2 kJ/mol)**

| isomer | enthalpy above the lowest of these (kJ/mol) |
| --- | --- |
| ONc1cnnc([C@@H](F)CC[C@@]2(O)CCCN2)c1 | 0.0 |
| ONc1cnnc([C@@H](F)CC[C@]2(O)CCCN2)c1 | 3.5 |

**C13H20N6O3 (±4 kJ/mol)**

| isomer | enthalpy above the lowest of these (kJ/mol) |
| --- | --- |
| CCO[C@@H]1C[C@@H](C#N)[C@@H](O[C@@H](N)c2nc(O)nc(NC)n2)C1 | 0.0 |
| NC(=O)[C@@H]1CCC[C@@H](NC(=O)n2cnnn2)O[C@H]2CCC[C@H]21 | 63.2 |
| CCO[C@@H]1C[C@@H]2COC[C@@H]2N(/C=N/c2ncnc(NO)n2)C1 | 219.3 |
| CO[C@@]12NCCCC[C@@H]1C[C@@]2(NO)NC(=O)c1cncnn1 | 335.3 |

**C10H17NO2 (±1 kJ/mol)**

| isomer | enthalpy above the lowest of these (kJ/mol) |
| --- | --- |
| CC(=O)N[C@@]12CCC[C@@H]1CCCO2 | 0.0 |
| CC(=O)N[C@@]12CCC[C@H]1CCCO2 | 17.1 |

**C6H9FO (±1.5 kJ/mol)**

| isomer | enthalpy above the lowest of these (kJ/mol) |
| --- | --- |
| F[C@@H]1O[C@H]1C1CCC1 | 0.0 |
| OCCCC#CCF | 17.6 |

**C8H14S (±0.8 kJ/mol)**

| isomer | enthalpy above the lowest of these (kJ/mol) |
| --- | --- |
| S[C@@H]1CCC[C@H]1C1CC1 | 0.0 |
| S[C@@H]1CCC[C@@H]1C1CC1 | 2.9 |